## Enthalpies of isomers (calculated, gas phase, 298.15 K, ±0.3 kcal/mol)

### C14H18ClNO4S

isomer,relative enthalpy (kcal/mol)
C=CCC(=O)[C@@H]1[C@@H](Cl)[C@H](C(=O)O)[C@@]2(NC(C)=O)CCS[C@@H]12,2.8
C=CCC(=O)[C@@H]1[C@H](Cl)[C@@H](C(=O)O)[C@@]2(NC(C)=O)CCS[C@@H]12,0.0
C=CCC(=O)[C@@H]1[C@@H](Cl)[C@H](C(=O)O)[C@]2(NC(C)=O)CCS[C@H]12,2.8
C=CCC(=O)[C@@H]1[C@@H](Cl)[C@@H](C(=O)O)[C@]2(NC(C)=O)CCS[C@H]12,4.1

### C15H11NS

isomer,relative enthalpy (kcal/mol)
N#Cc1ccc(/C=C/C=C/c2cccs2)cc1,0.0
N#Cc1ccc(/C=C/C=C\c2cccs2)cc1,2.8
N#Cc1ccc(/C=C\C=C\c2cccs2)cc1,2.3
N#Cc1ccc(/C=C\C=C/c2cccs2)cc1,4.9